**Conformers, calculated (isolated molecules, atoms numbered as in the SMILES, hydrogens last, from a machine-learned potential, ±0.4 kJ/mol)**

CC(=O)Nc1ncc(CS[C@@H]2CCC[C@@H]2C(C)C)s1:

conformer,shape,energy above the lowest (kJ/mol)
1,C1-C2-N4-C5 178°; C2-N4-C5-N6 180°; C7-C8-C9-S10 -60°; C8-C9-S10-C11 -56°; C9-S10-C11-C12 -70°,0.00
2,C1-C2-N4-C5 178°; C2-N4-C5-N6 -178°; C7-C8-C9-S10 25°; C8-C9-S10-C11 62°; C9-S10-C11-C12 -157°,6.15
3,C1-C2-N4-C5 -178°; C2-N4-C5-N6 180°; C7-C8-C9-S10 123°; C8-C9-S10-C11 -55°; C9-S10-C11-C12 -65°,9.73
4,C1-C2-N4-C5 -177°; C2-N4-C5-N6 179°; C7-C8-C9-S10 52°; C8-C9-S10-C11 58°; C9-S10-C11-C12 -173°,12.66
5,C1-C2-N4-C5 -179°; C2-N4-C5-N6 -179°; C7-C8-C9-S10 -115°; C8-C9-S10-C11 -157°; C9-S10-C11-C12 49°,13.57

CC(=O)Nc1ncc(CS[C@@H]2CCC[C@H]2C(C)C)s1:

conformer,shape,energy above the lowest (kJ/mol)
1,C1-C2-N4-C5 178°; C2-N4-C5-N6 -178°; C7-C8-C9-S10 124°; C8-C9-S10-C11 -55°; C9-S10-C11-C12 -65°,0.00
2,C1-C2-N4-C5 179°; C2-N4-C5-N6 -179°; C7-C8-C9-S10 124°; C8-C9-S10-C11 -55°; C9-S10-C11-C12 -63°,0.81
3,C1-C2-N4-C5 -177°; C2-N4-C5-N6 179°; C7-C8-C9-S10 123°; C8-C9-S10-C11 -57°; C9-S10-C11-C12 -61°,0.95
4,C1-C2-N4-C5 -178°; C2-N4-C5-N6 179°; C7-C8-C9-S10 -115°; C8-C9-S10-C11 58°; C9-S10-C11-C12 -90°,5.83
5,C1-C2-N4-C5 177°; C2-N4-C5-N6 -177°; C7-C8-C9-S10 44°; C8-C9-S10-C11 81°; C9-S10-C11-C12 64°,10.19

OCC[C@@H]1C=CCCC1:

conformer,shape,energy above the lowest (kJ/mol)
1,H10-O1-C2-C3 179°; O1-C2-C3-C4 58°; C2-C3-C4-C5 -178°,0.00
2,H10-O1-C2-C3 62°; O1-C2-C3-C4 58°; C2-C3-C4-C5 -176°,0.60
3,H10-O1-C2-C3 57°; O1-C2-C3-C4 -65°; C2-C3-C4-C5 66°,0.90
4,H10-O1-C2-C3 -58°; O1-C2-C3-C4 178°; C2-C3-C4-C5 -174°,2.32
5,H10-O1-C2-C3 63°; O1-C2-C3-C4 61°; C2-C3-C4-C5 -163°,3.45